Reaction enthalpies from bond strengths, computed (isolated molecules, 298.15 K, bond dissociation enthalpies in kJ/mol, from a machine-learned potential, ±2 kJ/mol):

COC(=O)C(C)(C)CO + hydrogen peroxide (OO) -> methyl hydroperoxide (COO) + CC(C)(CO)C(=O)O; broken O-C in COC(=O)C(C)(C)CO 420, O-O in hydrogen peroxide (OO) 210; formed O-O in methyl hydroperoxide (COO) 184, C-O in CC(C)(CO)C(=O)O 457; ΔH 630 - 641 = -11 kJ/mol